Geometry and vibrations of CC(C)(C)[C@@](N)(C#N)Cc1cccs1, C11H16N2S (calculated, gas phase, Å, at the energy minimum):

30
CC(C)(C)[C@@](N)(C#N)Cc1cccs1 C11H16N2S
C 2.3781 1.8767 0.2191
C -2.4419 -0.6548 -0.8194
C 1.0110 1.9002 0.1460
C -0.1365 -0.3777 0.2088
N 2.1927 -1.6018 0.4774
H -2.3584 0.1172 -1.5835
H 2.9783 1.1175 -0.2593
H -1.1752 -2.4874 -2.3692
C -1.1032 -1.3430 -0.5541
C 0.0972 0.9430 -0.5581
C 2.9113 2.9396 0.9975
C 1.9404 3.7568 1.5018
H -0.7032 -0.8600 2.1160
C -0.4925 -1.7909 -1.8826
H -0.8766 1.4066 -0.7034
H -2.8395 -0.2087 0.0900
H -1.9372 -3.3060 -0.2623
H 2.0590 4.6334 2.1151
H -0.1177 0.6515 1.9678
H -1.9209 -2.3422 1.2045
N -0.6951 -0.0471 1.5148
H -0.4176 -3.0668 0.5969
C -1.3522 -2.5844 0.3072
H -3.1542 -1.3956 -1.1831
C 1.1770 -1.0615 0.3495
H -0.3402 -0.9553 -2.5648
H 3.9651 3.0901 1.1724
H 0.4603 -2.3003 -1.7393
S 0.3800 3.2357 1.0327
H 0.5120 0.7151 -1.5384

Frequencies (harmonic, cm-1): 30, 65, 77, 86, 143, 164, 204, 230, 257, 262, 276, 277, 309, 330, 349, 374, 382, 427, 439, 465, 501, 571, 575, 597, 617, 691, 709, 742, 760, 822, 854, 870, 884, 901, 923, 954, 957, 967, 982, 1018, 1049, 1062, 1085, 1101, 1160, 1180, 1239, 1251, 1272, 1278, 1300, 1328, 1364, 1397, 1402, 1407, 1433, 1475, 1479, 1492, 1499, 1501, 1516, 1521, 1532, 1576, 1666, 2268, 3033, 3038, 3042, 3075, 3108, 3111, 3115, 3116, 3121, 3132, 3136, 3214, 3227, 3256, 3500, 3587
Zero-point energy: 158.2 kcal/mol
Entropy at 298.15 K (vibrations below 60 cm^-1 counted as 60): 502.8 J/(mol K)
Rotational constants (GHz): 1.226, 0.394, 0.348